**Calculated reaction enthalpies from bond strengths (gas phase, 298.15 K, bond dissociation enthalpies in kJ/mol, ±2 kJ/mol)**

CP(C)C1C=C1C#N + OO → CP(C)C1C=C1O + N#CO; broken C-C in CP(C)C1C=C1C#N 533, O-O in OO 210; formed C-O in CP(C)C1C=C1O 438, C-O in N#CO 492; ΔH 743 - 930 = -187 kJ/mol